One bond to hydrogen stretched or pressed: calculated positions (Å) and forces (meV/Å, ±9); atoms in the order of the SMILES, hydrogens last

| molecule | bond | relaxed length (Å) | length (Å) | force on H, away from its neighbour (meV/Å) | energy above the relaxed shape (meV) |
| --- | --- | --- | --- | --- | --- |
| C#C[C@@H](C=C)N/C=C/[SiH3] | Si9–H18 | 1.479 | 1.627 | -1925 | 159 |
| CS(=O)(=O)[C@@H]1C(=O)NC(=O)[C@H]1C(N)=O | N8–H19 | 1.009 | 0.928 | 4721 | 174 |
| C=CO[C@@H](F)/C=C/CN | C7–H15 | 1.085 | 0.997 | 3838 | 153 |
| C[S@@](=O)[C@H](C=O)/C=C\CCl | C4–H14 | 1.092 | 1.419 | -4409 | 982 |

C#C[C@@H](C=C)N/C=C/[SiH3]:

atom x y z Fx Fy Fz
C1 -0.439 1.113 -2.378 -1 46 -40
C2 -0.354 0.193 -1.606 2 -50 50
C3 -0.222 -0.917 -0.648 25 11 -22
C4 0.029 -2.245 -1.313 -4 -28 -50
C5 0.174 -2.435 -2.621 -1 1 44
N6 0.824 -0.694 0.334 -62 54 30
C7 0.714 0.321 1.265 56 -63 -39
C8 -0.376 1.058 1.544 28 25 39
Si9 -0.351 2.298 2.900 1617 -3 691
H10 -0.515 1.931 -3.052 -3 -9 8
H11 -1.160 -0.994 -0.091 -11 2 8
H12 0.096 -3.077 -0.621 0 5 1
H13 0.110 -1.612 -3.318 1 -3 -3
H14 0.354 -3.424 -3.017 -2 14 5
H15 1.753 -0.855 -0.016 30 -6 -7
H16 1.629 0.465 1.829 -9 9 3
H17 -1.271 0.925 0.944 4 19 20
H18 1.143 2.317 3.544 -1766 -24 -765
H19 -0.680 3.654 2.411 43 -4 20
H20 -1.321 1.980 3.970 49 5 8

CS(=O)(=O)[C@@H]1C(=O)NC(=O)[C@H]1C(N)=O:

atom x y z Fx Fy Fz
C1 1.764 -0.914 -2.500 9 -17 3
S2 0.334 -0.080 -1.909 34 36 -11
O3 -0.833 -0.836 -2.260 -22 -12 -1
O4 0.418 1.305 -2.258 -13 -23 7
C5 0.486 -0.177 -0.122 21 6 8
C6 0.275 -1.611 0.339 10 62 -27
O7 0.975 -2.562 0.112 -10 -1 11
N8 -0.894 -1.631 1.075 1731 3863 -1745
C9 -1.501 -0.404 1.228 -1 70 -25
O10 -2.521 -0.195 1.838 51 -30 -26
C11 -0.636 0.627 0.519 -11 19 13
C12 -0.105 1.690 1.492 -15 -9 11
N13 -1.072 2.312 2.198 -36 -32 -30
O14 1.078 1.946 1.567 25 5 -4
H15 1.787 -1.915 -2.078 -2 10 -6
H16 2.643 -0.340 -2.222 -8 2 2
H17 1.654 -0.946 -3.582 2 3 -2
H18 1.465 0.205 0.169 -5 -4 -7
H19 -1.247 -2.412 1.430 -1790 -3977 1808
H20 -1.260 1.140 -0.216 -1 4 1
H21 -1.992 1.905 2.245 19 12 2
H22 -0.784 2.963 2.905 10 15 18

C=CO[C@@H](F)/C=C/CN:

atom x y z Fx Fy Fz
C1 -2.722 0.950 -2.447 26 -18 -22
C2 -1.642 0.244 -2.773 -38 27 6
O3 -0.775 -0.388 -1.924 14 -3 17
C4 -0.897 -0.097 -0.573 6 -2 0
F5 -2.035 -0.719 -0.081 8 5 5
C6 0.294 -0.628 0.138 17 -110 -14
C7 1.052 0.137 0.920 826 -3521 -478
C8 2.249 -0.356 1.665 26 -91 -18
N9 2.096 -0.050 3.087 2 16 -2
H10 -3.289 1.408 -3.241 2 1 -7
H11 -3.072 1.062 -1.434 -4 2 16
H12 -1.330 0.095 -3.795 1 0 2
H13 -1.036 0.975 -0.423 -1 -2 -4
H14 0.507 -1.679 -0.014 -6 2 -11
H15 0.821 1.098 1.052 -881 3702 502
H16 3.133 0.177 1.310 0 -2 -1
H17 2.398 -1.419 1.447 17 3 11
H18 1.335 -0.589 3.477 -7 -11 8
H19 2.932 -0.303 3.597 -8 3 -10

C[S@@](=O)[C@H](C=O)/C=C\CCl:

atom x y z Fx Fy Fz
C1 1.582 -1.753 0.260 10 71 23
S2 0.030 -1.704 -0.632 -291 132 -116
O3 -1.040 -1.920 0.366 40 -40 19
C4 0.014 0.133 -1.002 -3356 349 -1136
C5 0.985 0.336 -2.138 -242 32 -254
O6 2.136 0.659 -1.976 -38 5 93
C7 0.298 0.955 0.201 -328 -43 -132
C8 -0.591 1.269 1.149 -14 -18 47
C9 -2.023 0.866 1.175 12 21 -14
Cl10 -3.058 2.336 1.079 2 6 4
H11 2.378 -1.346 -0.361 13 -3 -3
H12 1.767 -2.800 0.482 -10 -17 -5
H13 1.465 -1.184 1.179 7 -4 12
H14 -1.312 0.285 -1.483 4145 -478 1428
H15 0.594 0.124 -3.146 18 -17 42
H16 1.319 1.299 0.297 26 13 -49
H17 -0.265 1.891 1.973 -4 0 -3
H18 -2.304 0.214 0.358 9 0 22
H19 -2.278 0.375 2.108 1 -6 19